Bonds broken and formed (computed, gas phase, 298.15 K, bond dissociation enthalpies in kJ/mol, from a machine-learned potential, ±2 kJ/mol):

O=C(O)CC=COP(=O)(O)O + hydrogen bromide (Br) → O=C(O)CBr + C=COP(=O)(O)O; broken C-C in O=C(O)CC=COP(=O)(O)O 437.7, Br-H in hydrogen bromide (Br) 364.7; formed C-Br in O=C(O)CBr 259.6, C-H in C=COP(=O)(O)O 479.7; ΔH 802.4 - 739.3 = 63.1 kJ/mol

O=P(O)(O)OC=CC1CC1 + hydrogen chloride (Cl) → ClC=CC1CC1 + phosphoric acid (O=P(O)(O)O); broken C-O in O=P(O)(O)OC=CC1CC1 439.5, Cl-H in hydrogen chloride (Cl) 431.1; formed C-Cl in ClC=CC1CC1 401.6, O-H in phosphoric acid (O=P(O)(O)O) 479.8; ΔH 870.6 - 881.4 = -10.8 kJ/mol

O=P(O)(O)OC=CO + hydrogen peroxide (OO) → water (O) + O=P(O)(O)OC(O)=CO; broken H-C in O=P(O)(O)OC=CO 481.2, O-O in hydrogen peroxide (OO) 209.5; formed H-O in water (O) 496.4, C-O in O=P(O)(O)OC(O)=CO 465.5; ΔH 690.7 - 961.9 = -271.2 kJ/mol